Calculated isomers of C11H13N (gas phase, 298.15 K, ±0.5 kcal/mol):

| isomer | enthalpy above the lowest of these (kcal/mol) |
| --- | --- |
| CC(C)c1c[nH]c2ccccc12 | 0.0 |
| N/C=C(/c1ccccc1)C1CC1 | 34.2 |
| NC1=C[C@@H](Cc2ccccc2)C1 | 34.9 |
| C=CCNc1cccc(C=C)c1 | 36.1 |
| C#Cc1cccc(CCCN)c1 | 45.3 |